# Isomers of C14H19FOSi (computed, gas phase, 298.15 K, ±1.1 kJ/mol)

isomer	relative enthalpy (kJ/mol)
C=CO[C@H](/C=C\c1ccc(F)cc1)[Si](C)(C)C	9
C=CO[C@H](/C=C/c1ccc(F)cc1)[Si](C)(C)C	0